Computed conformers (gas phase, atoms numbered as in the SMILES, hydrogens last, from a machine-learned potential, ±0.4 kJ/mol):

CC(=O)NC[C@H]1CCCCN[C@H]1CCO

| conformer | shape | ΔE (kJ/mol) |
| --- | --- | --- |
| 1 | C1-C2-N4-C5 -180°; C2-N4-C5-C6 -76°; N4-C5-C6-C7 168°; N11-C12-C13-C14 -64°; C12-C13-C14-O15 66°; hydrogen bond O15-H···N11 1.96 Å | 0.00 |
| 2 | C1-C2-N4-C5 -178°; C2-N4-C5-C6 83°; N4-C5-C6-C7 58°; N11-C12-C13-C14 -77°; C12-C13-C14-O15 67°; hydrogen bond N11-H···O15 2.18 Å | 4.07 |
| 3 | C1-C2-N4-C5 178°; C2-N4-C5-C6 -75°; N4-C5-C6-C7 177°; N11-C12-C13-C14 -70°; C12-C13-C14-O15 61°; hydrogen bond O15-H···N11 1.99 Å | 5.38 |
| 4 | C1-C2-N4-C5 -177°; C2-N4-C5-C6 79°; N4-C5-C6-C7 50°; N11-C12-C13-C14 -78°; C12-C13-C14-O15 66°; hydrogen bond N11-H···O15 2.11 Å | 6.81 |
| 5 | C1-C2-N4-C5 -177°; C2-N4-C5-C6 -124°; N4-C5-C6-C7 -67°; N11-C12-C13-C14 -65°; C12-C13-C14-O15 -64° | 11.03 |

CC(=O)NC[C@H]1CCCCN[C@@H]1CCO

| conformer | shape | ΔE (kJ/mol) |
| --- | --- | --- |
| 1 | C1-C2-N4-C5 -179°; C2-N4-C5-C6 109°; N4-C5-C6-C7 -79°; N11-C12-C13-C14 82°; C12-C13-C14-O15 71°; hydrogen bond N4-H···O15 2.26 Å | 0.00 |
| 2 | C1-C2-N4-C5 -180°; C2-N4-C5-C6 -102°; N4-C5-C6-C7 65°; N11-C12-C13-C14 70°; C12-C13-C14-O15 69° | 2.77 |
| 3 | C1-C2-N4-C5 -179°; C2-N4-C5-C6 -79°; N4-C5-C6-C7 -179°; N11-C12-C13-C14 66°; C12-C13-C14-O15 -65°; hydrogen bond O15-H···N11 1.96 Å | 4.23 |
| 4 | C1-C2-N4-C5 -177°; C2-N4-C5-C6 81°; N4-C5-C6-C7 64°; N11-C12-C13-C14 -78°; C12-C13-C14-O15 56°; hydrogen bond N11-H···O15 2.29 Å | 8.78 |
| 5 | C1-C2-N4-C5 -177°; C2-N4-C5-C6 78°; N4-C5-C6-C7 65°; N11-C12-C13-C14 -81°; C12-C13-C14-O15 60°; hydrogen bond N11-H···O15 2.11 Å | 11.12 |

CC(=O)NC[C@H]1CCc2ccccc2C1

| conformer | shape | ΔE (kJ/mol) |
| --- | --- | --- |
| 1 | C1-C2-N4-C5 -180°; C2-N4-C5-C6 101°; N4-C5-C6-C7 178° | 0.00 |
| 2 | C1-C2-N4-C5 -178°; C2-N4-C5-C6 82°; N4-C5-C6-C7 65° | 0.05 |
| 3 | C1-C2-N4-C5 -178°; C2-N4-C5-C6 -103°; N4-C5-C6-C7 63° | 0.23 |
| 4 | C1-C2-N4-C5 177°; C2-N4-C5-C6 -79°; N4-C5-C6-C7 177° | 0.28 |
| 5 | C1-C2-N4-C5 179°; C2-N4-C5-C6 -101°; N4-C5-C6-C7 -59° | 0.87 |

CC(=O)NC[C@H]1N[C@H](C)NC[C@@H]1N

| conformer | shape | ΔE (kJ/mol) |
| --- | --- | --- |
| 1 | C1-C2-N4-C5 172°; C2-N4-C5-C6 -99°; N4-C5-C6-N7 -58°; C11-C12-N13-H30 162°; hydrogen bond N13-H···O3 2.12 Å | 0.00 |
| 2 | C1-C2-N4-C5 173°; C2-N4-C5-C6 -99°; N4-C5-C6-N7 -62°; C11-C12-N13-H30 164°; C5 on C6 equatorial; C9 on C8 axial; N13 on C12 equatorial; hydrogen bond N13-H···O3 2.21 Å | 2.74 |
| 3 | C1-C2-N4-C5 177°; C2-N4-C5-C6 81°; N4-C5-C6-N7 55°; C11-C12-N13-H30 -62°; C5 on C6 axial; C9 on C8 equatorial; N13 on C12 axial | 7.42 |
| 4 | C1-C2-N4-C5 176°; C2-N4-C5-C6 -82°; N4-C5-C6-N7 165°; C11-C12-N13-H30 53°; C5 on C6 axial; C9 on C8 equatorial; N13 on C12 axial | 10.77 |
| 5 | C1-C2-N4-C5 179°; C2-N4-C5-C6 81°; N4-C5-C6-N7 60°; C11-C12-N13-H30 -74°; C5 on C6 equatorial; C9 on C8 axial; N13 on C12 equatorial | 16.03 |

CC(=O)NC[C@H]1N[C@@H](C)NC[C@H]1N

| conformer | shape | ΔE (kJ/mol) |
| --- | --- | --- |
| 1 | C1-C2-N4-C5 177°; C2-N4-C5-C6 99°; N4-C5-C6-N7 174°; C11-C12-N13-H30 -165°; C5 on C6 equatorial; C9 on C8 equatorial; N13 on C12 axial; hydrogen bond N13-H···O3 2.10 Å | 0.00 |
| 2 | C1-C2-N4-C5 -170°; C2-N4-C5-C6 83°; N4-C5-C6-N7 64°; C11-C12-N13-H30 -89°; C5 on C6 equatorial; C9 on C8 equatorial; N13 on C12 axial | 8.46 |
| 3 | C1-C2-N4-C5 -177°; C2-N4-C5-C6 -108°; N4-C5-C6-N7 -40°; C11-C12-N13-H30 56°; C5 on C6 equatorial; C9 on C8 equatorial; N13 on C12 axial; hydrogen bond N13-H···O3 2.12 Å | 13.52 |
| 4 | C1-C2-N4-C5 -180°; C2-N4-C5-C6 -79°; N4-C5-C6-N7 -179°; C11-C12-N13-H30 47°; C5 on C6 equatorial; C9 on C8 equatorial; N13 on C12 axial | 18.53 |
| 5 | C1-C2-N4-C5 -12°; C2-N4-C5-C6 167°; N4-C5-C6-N7 57°; C11-C12-N13-H30 51°; C5 on C6 equatorial; C9 on C8 equatorial; N13 on C12 axial | 23.69 |

CC(=O)NC[C@H]1NC[C@H](CF)[C@H]1Br

| conformer | shape | ΔE (kJ/mol) |
| --- | --- | --- |
| 1 | C1-C2-N4-C5 179°; C2-N4-C5-C6 88°; N4-C5-C6-N7 -67°; C8-C9-C10-F11 65°; hydrogen bond N7-H···O3 2.09 Å | 0.00 |
| 2 | C1-C2-N4-C5 175°; C2-N4-C5-C6 -72°; N4-C5-C6-N7 -171°; C8-C9-C10-F11 179° | 0.41 |
| 3 | C1-C2-N4-C5 178°; C2-N4-C5-C6 -81°; N4-C5-C6-N7 -174°; C8-C9-C10-F11 -63° | 2.89 |
| 4 | C1-C2-N4-C5 179°; C2-N4-C5-C6 89°; N4-C5-C6-N7 -50°; C8-C9-C10-F11 -176°; hydrogen bond N7-H···O3 2.16 Å | 4.29 |
| 5 | C1-C2-N4-C5 177°; C2-N4-C5-C6 149°; N4-C5-C6-N7 61°; C8-C9-C10-F11 179° | 4.75 |